**Geometry, calculated (gas phase, Å, at the energy minimum)**

16
C5H9ClSi
H 1.047 2.119 0.093
H -2.657 -0.652 0.280
C -1.588 1.285 -0.015
H -1.127 2.019 0.627
H -1.014 -0.223 -1.508
C -0.744 0.156 -0.531
Si 1.459 -1.690 -0.193
H 0.409 -2.628 -0.637
C -1.768 -0.100 0.544
Cl 3.101 1.018 0.524
H 1.898 -2.061 1.165
C 0.705 0.025 -0.202
H -1.394 -0.278 1.542
H 2.605 -1.770 -1.116
C 1.426 1.107 0.093
H -2.357 1.672 -0.665
SMILES: [SiH3]/C(=C\Cl)C1CC1

25
C10H13NSi
H 2.229 -0.502 2.249
Si 0.384 1.767 1.335
H 1.106 1.934 2.613
C 2.101 -0.473 1.174
H -1.060 1.966 1.552
H 3.188 0.510 -0.491
H -0.796 1.652 -1.201
H 3.445 -2.223 0.947
C 2.871 -1.496 0.393
C -2.841 1.197 -1.651
C -1.581 0.911 -1.138
C 0.775 0.041 0.720
H 0.262 -1.760 -0.215
C -0.038 -0.733 -0.022
C 3.340 -0.066 0.411
C -3.611 -0.882 -1.153
H 2.442 -1.861 -0.527
C -2.388 -1.266 -0.624
H -2.257 -2.264 -0.229
H -3.042 2.169 -2.082
H -4.438 -1.580 -1.174
C -1.337 -0.347 -0.590
H 4.228 0.179 0.972
H 0.875 2.795 0.393
N -3.856 0.330 -1.663
SMILES: [SiH3]/C(=C\c1ccncc1)C1CC1

26
C11H13ClSi
C 1.718 0.513 -1.208
C 0.984 0.076 -0.101
H -3.571 1.777 -1.044
H -0.188 2.334 -0.826
H -2.798 -0.659 -0.764
C -2.583 -0.965 0.249
H -1.493 -2.643 1.226
H -3.106 1.973 1.298
C -1.306 -0.456 0.866
C 2.952 -1.118 0.673
C 1.619 -0.759 0.823
H 1.240 1.128 -1.957
H -1.349 -0.270 1.933
C -0.892 1.672 -0.331
Si -2.615 2.311 -0.052
H 3.441 -1.750 1.400
C -0.426 0.484 0.102
H 1.068 -1.126 1.677
C -1.420 -1.895 0.451
H -2.586 3.781 -0.192
H 3.605 0.483 -2.242
Cl 5.315 -1.112 -0.635
C 3.047 0.151 -1.379
C 3.657 -0.659 -0.430
H -3.446 -1.073 0.888
H -0.867 -2.197 -0.426
SMILES: [SiH3]/C=C(/c1ccc(Cl)cc1)C1CC1

26
C11H13ClSi
C -0.441 1.255 0.834
H -3.954 -1.021 -1.843
C 0.010 0.316 -0.094
H -1.106 0.939 1.627
H 1.320 -0.729 2.092
H 1.477 -2.498 2.510
C 1.359 -1.750 1.742
Cl 1.284 4.637 -0.388
C -1.693 -1.431 -0.395
C 0.862 0.739 -1.116
H -2.291 0.708 -2.033
C -0.448 -1.098 -0.005
H 1.202 0.026 -1.855
C 0.484 -2.103 0.561
H 1.907 2.396 -2.010
H -1.977 -2.474 -0.286
C 1.256 2.067 -1.214
C -0.053 2.588 0.751
H 2.523 -2.910 0.250
C 0.795 2.980 -0.274
H -0.405 3.315 1.467
C 1.982 -1.990 0.405
H -3.622 0.526 -0.052
H 2.374 -1.132 -0.119
Si -2.934 -0.246 -1.109
H 0.089 -3.110 0.555
SMILES: [SiH3]/C=C(\c1ccc(Cl)cc1)C1CC1

18
C6H9NO2
C -0.021 0.093 0.035
H -1.717 1.712 1.275
H -2.944 1.897 -0.076
H 2.585 -2.827 1.136
C 1.966 -1.945 1.019
H -1.507 0.478 -1.544
C 1.095 -2.158 -0.180
C -1.051 0.904 -0.662
C -1.912 1.783 0.216
O 0.557 0.483 1.027
H 2.575 -1.054 0.893
H 1.357 -1.778 1.904
O 1.111 -3.165 -0.850
N 0.210 -1.139 -0.553
H 0.036 2.742 -0.130
C -0.858 2.403 -0.628
H -0.327 -1.376 -1.372
H -1.155 2.949 -1.509
SMILES: CC(=O)NC(=O)C1CC1

23
C8H14O
C -1.577 -1.139 -0.196
H -1.158 -2.142 -0.112
C -0.933 -0.588 2.155
H -2.622 -1.181 0.112
C -1.406 1.253 0.533
C 0.647 -0.132 0.284
H -1.374 1.589 -0.502
H 0.153 0.529 -1.765
H -2.448 1.253 0.854
H 2.835 1.212 -0.414
C 2.170 -0.406 -1.744
H -1.548 -0.843 -1.244
H -1.982 -0.606 2.451
C 2.275 1.012 -1.314
H 2.285 1.781 -2.070
C -0.821 -0.153 0.700
H 2.660 -1.144 -1.127
H -0.395 0.094 2.810
H -0.512 -1.582 2.298
H 2.108 -0.624 -2.798
O 1.536 -0.432 1.057
H -0.864 1.976 1.144
C 0.971 0.270 -1.113
SMILES: CC(C)(C)C(=O)C1CC1